Calculated reaction enthalpies from bond strengths (gas phase, 298.15 K, bond dissociation enthalpies in kJ/mol, machine-learned potential, ±2 kJ/mol)

COC(=O)c1cc(S)n[nH]1 + chlorine (ClCl) → hydrogen chloride (Cl) + COC(=O)c1[nH]nc(S)c1Cl; broken H-C in COC(=O)c1cc(S)n[nH]1 510.4, Cl-Cl in chlorine (ClCl) 242.0; formed H-Cl in hydrogen chloride (Cl) 431.1, C-Cl in COC(=O)c1[nH]nc(S)c1Cl 425.2; ΔH 752.4 - 856.3 = -103.9 kJ/mol